## Reaction enthalpies from bond strengths, computed (gas phase, 298.15 K, bond dissociation enthalpies in kJ/mol, machine-learned potential, ±2 kJ/mol)

Sc1cccc(CCC2CC2)c1 + Cl -> ClCC1CC1 + Cc1cccc(S)c1; broken C-C in Sc1cccc(CCC2CC2)c1 314.1, Cl-H in Cl 431.1; formed C-Cl in ClCC1CC1 344.1, C-H in Cc1cccc(S)c1 375.2; ΔH 745.2 - 719.3 = 25.9 kJ/mol